## Conformers, computed (isolated molecules, atoms numbered as in the SMILES, hydrogens last, ±0.4 kJ/mol)

### NCc1ccc(C(=O)O)cn1

conformer: shape | relative energy (kJ/mol)
1: H12-N1-C2-C3 76°; N1-C2-C3-C4 16°; C5-C6-C7-O8 1°; C6-C7-O9-H18 -180° | 0.0
2: H12-N1-C2-C3 -52°; N1-C2-C3-C4 -130°; C5-C6-C7-O8 -180°; C6-C7-O9-H18 180° | 0.5
3: H12-N1-C2-C3 -57°; N1-C2-C3-C4 180°; C5-C6-C7-O8 0°; C6-C7-O9-H18 180° | 1.5
4: H12-N1-C2-C3 69°; N1-C2-C3-C4 -60°; C5-C6-C7-O8 -1°; C6-C7-O9-H18 180° | 11.7
5: H12-N1-C2-C3 -62°; N1-C2-C3-C4 131°; C5-C6-C7-O8 15°; C6-C7-O9-H18 6° | 25.8

### NCc1ccc(C(N)=O)cn1

1: H12-N1-C2-C3 -52°; N1-C2-C3-C4 -133°; C5-C6-C7-N8 164°; C6-C7-N8-H18 -173° | 0.0
2: H12-N1-C2-C3 168°; N1-C2-C3-C4 -17°; C5-C6-C7-N8 166°; C6-C7-N8-H18 -20° | 0.8
3: H12-N1-C2-C3 -62°; N1-C2-C3-C4 130°; C5-C6-C7-N8 -18°; C6-C7-N8-H18 -21° | 3.0
4: H12-N1-C2-C3 178°; N1-C2-C3-C4 83°; C5-C6-C7-N8 -164°; C6-C7-N8-H18 19° | 10.8

### NCc1ccc(C=O)nc1

1: H11-N1-C2-C3 67°; N1-C2-C3-C4 47°; C5-C6-C7-O8 0° | 0.0
2: H11-N1-C2-C3 -69°; N1-C2-C3-C4 141°; C5-C6-C7-O8 0° | 2.1
3: H11-N1-C2-C3 -59°; N1-C2-C3-C4 80°; C5-C6-C7-O8 0° | 2.5
4: H11-N1-C2-C3 70°; N1-C2-C3-C4 39°; C5-C6-C7-O8 -179° | 17.7
5: H11-N1-C2-C3 -59°; N1-C2-C3-C4 82°; C5-C6-C7-O8 179° | 20.8